# Proton affinities, calculated (gas phase, 298.15 K, ±0.5 kcal/mol)

## N#Cn1cnnn1

ion formed: atom; proton affinity (kcal/mol)
- N#Cn1c[nH+]nn1: N; 185.3
- N#Cn1cn[nH+]n1: N; 183.5
- [NH+]#Cn1cnnn1: N; 168.5
- N#Cn1cnn[nH+]1: N; 167.8

## N#Cn1nc(C(=O)OC=O)cc1CO

- N#Cn1[nH+]c(C(=O)OC=O)cc1CO: N; 196.7
- N#Cn1nc(C(=[OH+])OC=O)cc1CO: O; 192.2
- N#Cn1nc(C(=O)OC=[OH+])cc1CO: O; 189.3
- [NH+]#Cn1nc(C(=O)OC=O)cc1CO: N; 187.4
- N#Cn1nc(C(=O)[OH+]C=O)cc1CO: O; 174.9
- N#Cn1nc(C(=O)OC=O)cc1C[OH2+]: O; 174.2

## N#Cn1nc(CBr)nc1C(Br)CCO

- N#Cn1nc(CBr)[nH+]c1C(Br)CCO: N; 213.5
- N#Cn1[nH+]c(CBr)nc1C(Br)CCO: N; 199.7
- [NH+]#Cn1nc(CBr)nc1C(Br)CCO: N; 185.5

## N#Cn1nccc1CCCn1nnnc1NN

- N#Cn1nccc1CCCn1nn[nH+]c1NN: N; 228.3
- N#Cn1nccc1CCCn1n[nH+]nc1NN: N; 219.5
- N#Cn1nccc1CCCn1nnnc1N[NH3+]: N; 215.4
- N#Cn1nccc1CCCn1[nH+]nnc1NN: N; 211.3
- N#Cn1[nH+]ccc1CCCn1nnnc1NN: N; 209.5
- N#Cn1nccc1CCCn1nnnc1[NH2+]N: N; 205.0

## N#Cn1ncnc1Cl

- N#Cn1nc[nH+]c1Cl: N; 192.8
- N#Cn1[nH+]cnc1Cl: N; 183.7
- [NH+]#Cn1ncnc1Cl: N; 176.7

## N#Cn1ncnn1

- N#Cn1nc[nH+]n1: N; 182.4
- [NH+]#Cn1ncnn1: N; 171.4
- N#Cn1ncn[nH+]1: N; 168.0
- N#Cn1nnc[nH+]1: N; 167.6

## N#Cn1nnc(CCCO)c1Br

- N#Cn1n[nH+]c(CCCO)c1Br: N; 213.8
- N#Cn1[nH+]nc(CCCO)c1Br: N; 194.6

## N#Cn1nnc(O)n1

- N#Cn1n[nH+]c(O)n1: N; 185.4
- [NH+]#Cn1nnc(O)n1: N; 173.9
- N#Cn1nnc(O)[nH+]1: N; 173.7
- N#Cn1nc(O)n[nH+]1: N; 169.7
- N#Cn1nnc([OH2+])n1: O; 142.6

## N#Cn1nncc1Cl

- N#Cn1n[nH+]cc1Cl: N; 194.0
- N#Cn1[nH+]ncc1Cl: N; 183.0

## N#Cn1nnnc1Br

- N#Cn1nn[nH+]c1Br: N; 186.8
- N#Cn1n[nH+]nc1Br: N; 184.2
- N#Cn1[nH+]nnc1Br: N; 169.7
- [NH+]#Cn1nnnc1Br: N; 169.4

## N#Cn1nnnc1Cl

- N#Cn1nn[nH+]c1Cl: N; 184.4
- N#Cn1n[nH+]nc1Cl: N; 182.6
- [NH+]#Cn1nnnc1Cl: N; 168.1
- N#Cn1[nH+]nnc1Cl: N; 168.0

## NC#CC(O)c1nnon1

- NC#CC(O)c1non[nH+]1: N; 189.8
- [NH3+]C#CC(O)c1nnon1: N; 185.8
- NC#CC(O)c1n[nH+]on1: N; 174.6